**Conformers (calculated, gas phase, atoms numbered as in the SMILES, hydrogens last, from a machine-learned potential, ±0.4 kJ/mol)**

C=CO[C@@H]([SiH3])/C=C/O

| conformer | shape | relative energy (kJ/mol) |
| --- | --- | --- |
| 1 | C1-C2-O3-C4 -1°; C2-O3-C4-Si5 162°; O3-C4-C6-C7 131°; C6-C7-O8-H18 0° | 0.00 |
| 2 | C1-C2-O3-C4 -173°; C2-O3-C4-Si5 169°; O3-C4-C6-C7 121°; C6-C7-O8-H18 0° | 2.73 |
| 3 | C1-C2-O3-C4 -1°; C2-O3-C4-Si5 83°; O3-C4-C6-C7 120°; C6-C7-O8-H18 1° | 2.83 |
| 4 | C1-C2-O3-C4 6°; C2-O3-C4-Si5 159°; O3-C4-C6-C7 -12°; C6-C7-O8-H18 -176° | 5.24 |
| 5 | C1-C2-O3-C4 175°; C2-O3-C4-Si5 163°; O3-C4-C6-C7 -13°; C6-C7-O8-H18 1° | 5.84 |

C=CO[C@@H]([SiH3])/C=C\O

| conformer | shape | relative energy (kJ/mol) |
| --- | --- | --- |
| 1 | C1-C2-O3-C4 4°; C2-O3-C4-Si5 163°; O3-C4-C6-C7 -33°; C6-C7-O8-H18 6° | 0.00 |
| 2 | C1-C2-O3-C4 1°; C2-O3-C4-Si5 81°; O3-C4-C6-C7 -28°; C6-C7-O8-H18 9° | 4.61 |
| 3 | C1-C2-O3-C4 -1°; C2-O3-C4-Si5 164°; O3-C4-C6-C7 136°; C6-C7-O8-H18 -177° | 9.22 |
| 4 | C1-C2-O3-C4 -162°; C2-O3-C4-Si5 75°; O3-C4-C6-C7 -27°; C6-C7-O8-H18 8° | 9.22 |
| 5 | C1-C2-O3-C4 160°; C2-O3-C4-Si5 -61°; O3-C4-C6-C7 36°; C6-C7-O8-H18 -9° | 13.97 |

C=CO[C@@H]([SiH3])/C=C/OC(F)(F)F

| conformer | shape | relative energy (kJ/mol) |
| --- | --- | --- |
| 1 | C1-C2-O3-C4 -1°; C2-O3-C4-Si5 164°; O3-C4-C6-C7 136°; C6-C7-O8-C9 167°; C7-O8-C9-F10 -59° | 0.00 |
| 2 | C1-C2-O3-C4 172°; C2-O3-C4-Si5 163°; O3-C4-C6-C7 -12°; C6-C7-O8-C9 -171°; C7-O8-C9-F10 59° | 1.55 |
| 3 | C1-C2-O3-C4 0°; C2-O3-C4-Si5 83°; O3-C4-C6-C7 -8°; C6-C7-O8-C9 -160°; C7-O8-C9-F10 60° | 1.70 |
| 4 | C1-C2-O3-C4 6°; C2-O3-C4-Si5 158°; O3-C4-C6-C7 -11°; C6-C7-O8-C9 1°; C7-O8-C9-F10 180° | 2.90 |
| 5 | C1-C2-O3-C4 -172°; C2-O3-C4-Si5 169°; O3-C4-C6-C7 126°; C6-C7-O8-C9 174°; C7-O8-C9-F10 -180° | 4.17 |

C=CO[C@@H]([SiH3])/C=C\S

| conformer | shape | relative energy (kJ/mol) |
| --- | --- | --- |
| 1 | C1-C2-O3-C4 -1°; C2-O3-C4-Si5 166°; O3-C4-C6-C7 146°; C6-C7-S8-H18 -159° | 0.00 |
| 2 | C1-C2-O3-C4 0°; C2-O3-C4-Si5 166°; O3-C4-C6-C7 151°; C6-C7-S8-H18 26° | 3.77 |
| 3 | C1-C2-O3-C4 0°; C2-O3-C4-Si5 83°; O3-C4-C6-C7 149°; C6-C7-S8-H18 -156° | 7.13 |
| 4 | C1-C2-O3-C4 177°; C2-O3-C4-Si5 170°; O3-C4-C6-C7 143°; C6-C7-S8-H18 -157° | 7.63 |
| 5 | C1-C2-O3-C4 -171°; C2-O3-C4-Si5 171°; O3-C4-C6-C7 -35°; C6-C7-S8-H18 4° | 9.91 |

C=CO[C@@H]([SiH3])/C=C/[N+](=O)[O-]

| conformer | shape | relative energy (kJ/mol) |
| --- | --- | --- |
| 1 | C1-C2-O3-C4 0°; C2-O3-C4-Si5 83°; O3-C4-C6-C7 -7°; C6-C7-N8-O9 -178° | 0.00 |
| 2 | C1-C2-O3-C4 0°; C2-O3-C4-Si5 168°; O3-C4-C6-C7 155°; C6-C7-N8-O9 -1° | 1.05 |
| 3 | C1-C2-O3-C4 173°; C2-O3-C4-Si5 162°; O3-C4-C6-C7 -9°; C6-C7-N8-O9 178° | 1.13 |
| 4 | C1-C2-O3-C4 -164°; C2-O3-C4-Si5 78°; O3-C4-C6-C7 -8°; C6-C7-N8-O9 -179° | 5.39 |

C=CO[C@@H]([SiH3])/C=C\[N+](=O)[O-]

| conformer | shape | relative energy (kJ/mol) |
| --- | --- | --- |
| 1 | C1-C2-O3-C4 1°; C2-O3-C4-Si5 166°; O3-C4-C6-C7 165°; C6-C7-N8-O9 2° | 0.00 |
| 2 | C1-C2-O3-C4 2°; C2-O3-C4-Si5 71°; O3-C4-C6-C7 170°; C6-C7-N8-O9 4° | 0.19 |
| 3 | C1-C2-O3-C4 164°; C2-O3-C4-Si5 166°; O3-C4-C6-C7 161°; C6-C7-N8-O9 5° | 8.86 |
| 4 | C1-C2-O3-C4 -165°; C2-O3-C4-Si5 81°; O3-C4-C6-C7 161°; C6-C7-N8-O9 -177° | 12.25 |